Conformers, calculated (gas phase, atoms numbered as in the SMILES, hydrogens last, machine-learned potential, ±0.1 kcal/mol):

C#Cc1cnc(CCS[C@H]2C[C@H]3[C@H]4NCCNC[C@H]4C[C@H]3O2)nn1

conformer	shape	energy above the lowest (kcal/mol)
1	N5-C6-C7-C8 50°; C6-C7-C8-S9 53°; C7-C8-S9-C10 77°; C8-S9-C10-C11 180°	0.00
2	N5-C6-C7-C8 -64°; C6-C7-C8-S9 -51°; C7-C8-S9-C10 -55°; C8-S9-C10-C11 -176°	1.42
3	N5-C6-C7-C8 -53°; C6-C7-C8-S9 -67°; C7-C8-S9-C10 134°; C8-S9-C10-C11 -67°	1.46
4	N5-C6-C7-C8 59°; C6-C7-C8-S9 86°; C7-C8-S9-C10 -50°; C8-S9-C10-C11 -172°	2.52
5	N5-C6-C7-C8 -66°; C6-C7-C8-S9 180°; C7-C8-S9-C10 -178°; C8-S9-C10-C11 179°	2.52

C#Cc1cnc(CCS[C@H]2C[C@H]3[C@H]4NCCNC[C@H]4C[C@@H]3O2)nn1

conformer	shape	energy above the lowest (kcal/mol)
1	N5-C6-C7-C8 60°; C6-C7-C8-S9 86°; C7-C8-S9-C10 -52°; C8-S9-C10-C11 -172°	0.00
2	N5-C6-C7-C8 80°; C6-C7-C8-S9 170°; C7-C8-S9-C10 -83°; C8-S9-C10-C11 -64°	1.14
3	N5-C6-C7-C8 109°; C6-C7-C8-S9 -54°; C7-C8-S9-C10 -56°; C8-S9-C10-C11 -174°	2.25
4	N5-C6-C7-C8 60°; C6-C7-C8-S9 75°; C7-C8-S9-C10 -76°; C8-S9-C10-C11 -174°	2.92
5	N5-C6-C7-C8 -48°; C6-C7-C8-S9 -64°; C7-C8-S9-C10 162°; C8-S9-C10-C11 -67°	3.05

C#Cc1cnc(CCS[C@H]2C[C@@H]3[C@H]4NCCNC[C@H]4C[C@H]3O2)nn1

conformer	shape	energy above the lowest (kcal/mol)
1	N5-C6-C7-C8 -61°; C6-C7-C8-S9 -73°; C7-C8-S9-C10 97°; C8-S9-C10-C11 172°	0.00
2	N5-C6-C7-C8 -78°; C6-C7-C8-S9 172°; C7-C8-S9-C10 -80°; C8-S9-C10-C11 -53°	0.75
3	N5-C6-C7-C8 -66°; C6-C7-C8-S9 -62°; C7-C8-S9-C10 150°; C8-S9-C10-C11 -164°	1.32
4	N5-C6-C7-C8 76°; C6-C7-C8-S9 -178°; C7-C8-S9-C10 176°; C8-S9-C10-C11 -174°	2.56
5	N5-C6-C7-C8 -130°; C6-C7-C8-S9 64°; C7-C8-S9-C10 -155°; C8-S9-C10-C11 -176°	2.99

C#Cc1cnc(CN)c(CCS[C@]2(Cl)C[C@H](Br)CS[C@@H]2O)n1

conformer	shape	energy above the lowest (kcal/mol)
1	N5-C6-C7-N8 105°; C6-C7-N8-H27 179°; C6-C9-C10-C11 -89°; C9-C10-C11-S12 -51°; C10-C11-S12-C13 -85°; S12 on C13 equatorial; Cl14 on C13 axial; Br17 on C16 equatorial; O21 on C20 axial; hydrogen bond O21-H···N22 1.90 Å	0.00
2	N5-C6-C7-N8 2°; C6-C7-N8-H27 58°; C6-C9-C10-C11 -123°; C9-C10-C11-S12 68°; C10-C11-S12-C13 -130°; S12 on C13 equatorial; Cl14 on C13 axial; Br17 on C16 equatorial; O21 on C20 axial	1.19
3	N5-C6-C7-N8 -104°; C6-C7-N8-H27 65°; C6-C9-C10-C11 92°; C9-C10-C11-S12 178°; C10-C11-S12-C13 162°; S12 on C13 equatorial; Cl14 on C13 axial; Br17 on C16 equatorial; O21 on C20 axial	3.44
4	N5-C6-C7-N8 -75°; C6-C7-N8-H27 176°; C6-C9-C10-C11 -72°; C9-C10-C11-S12 172°; C10-C11-S12-C13 180°; S12 on C13 equatorial; Cl14 on C13 axial; Br17 on C16 equatorial; O21 on C20 axial	4.17
5	N5-C6-C7-N8 -11°; C6-C7-N8-H27 52°; C6-C9-C10-C11 -102°; C9-C10-C11-S12 -172°; C10-C11-S12-C13 70°; S12 on C13 equatorial; Cl14 on C13 axial; Br17 on C16 equatorial; O21 on C20 axial	4.69